Acidities (computed, isolated molecules, 298.15 K, machine-learned potential, ±1.9 kJ/mol)

N#CCC(N)CF

ion formed	atom	deprotonation enthalpy (kJ/mol)
N#C[CH-]C(N)CF	C	1521.6
N#CCC([NH-])CF	N	1570.8

C[Si](C)(C)CC#CO

ion formed	atom	deprotonation enthalpy (kJ/mol)
C[Si](C)(C)CC#C[O-]	O	1399.2

CC#Cc1cnn[nH]1

ion formed	atom	deprotonation enthalpy (kJ/mol)
CC#Cc1cnn[n-]1	N	1411.5

CC(O)(O)CCl

ion formed	atom	deprotonation enthalpy (kJ/mol)
CC([O-])(O)CCl	O	1493.9